Geometry of CS(=O)(=O)[C@@H](Br)CCCl, C4H8BrClO2S (computed, gas phase, Å, at the energy minimum)

Rotational constants (GHz): 1.025, 0.615, 0.454

17
CS(=O)(=O)[C@@H](Br)CCCl
C 2.67 0.57 0.27
S 1.15 0.84 -0.58
O 0.77 2.21 -0.42
O 1.27 0.27 -1.90
C -0.05 -0.20 0.26
Br -0.11 0.23 2.15
C -1.40 -0.01 -0.40
C -2.47 -0.92 0.15
Cl -2.05 -2.64 -0.07
H 2.60 0.98 1.27
H 3.42 1.09 -0.31
H 2.88 -0.50 0.29
H 0.30 -1.23 0.19
H -1.71 1.03 -0.28
H -1.27 -0.20 -1.47
H -2.62 -0.76 1.22
H -3.41 -0.76 -0.37